Geometry and vibrations of O=C(O)c1cc[nH]c1C[C@@H](S)[C@@H]1CCC[C@H]1NCc1ncn[nH]1, C15H21N5O2S (calculated, gas phase, Å, at the energy minimum)

Frequencies (harmonic, cm-1): 17, 31, 49, 51, 62, 80, 92, 119, 130, 146, 169, 173, 190, 205, 224, 246, 259, 269, 278, 316, 321, 367, 379, 432, 464, 483, 506, 554, 575, 586, 613, 616, 648, 665, 686, 695, 702, 707, 721, 740, 763, 784, 809, 852, 857, 873, 882, 894, 903, 910, 921, 940, 953, 962, 977, 983, 1008, 1035, 1051, 1051, 1068, 1094, 1100, 1112, 1126, 1136, 1141, 1157, 1172, 1203, 1208, 1213, 1228, 1240, 1256, 1262, 1265, 1271, 1291, 1306, 1316, 1324, 1327, 1332, 1348, 1356, 1361, 1378, 1386, 1402, 1419, 1439, 1449, 1484, 1490, 1493, 1501, 1505, 1508, 1516, 1520, 1528, 1598, 1615, 1762, 2694, 2974, 3023, 3032, 3032, 3033, 3044, 3052, 3054, 3076, 3102, 3106, 3114, 3116, 3264, 3272, 3282, 3480, 3605, 3668, 3707
Zero-point energy: 956.5 kJ/mol
Entropy at 298.15 K (vibrations below 60 cm^-1 counted as 60): 631.2 J/(mol K)
Rotational constants (GHz): 0.350, 0.197, 0.150

44
O=C(O)c1cc[nH]c1C[C@@H](S)[C@@H]1CCC[C@H]1NCc1ncn[nH]1
C -0.01 1.54 0.57
H -0.68 -0.26 1.55
C -1.50 -3.47 -0.02
H -0.49 1.97 -0.32
N -2.24 -2.34 0.24
N 4.35 -1.49 -1.11
C 1.87 1.16 -0.94
N 3.32 -0.10 -2.57
C 4.22 -1.10 -2.36
H -1.65 -4.36 0.56
C 0.54 2.65 1.47
O -0.40 0.06 -2.78
N 3.48 -0.67 -0.47
H 0.07 -3.86 -1.49
H 1.36 -1.17 -3.52
H -2.77 1.77 0.68
O 0.83 -1.79 -3.00
H 0.64 -0.23 -0.15
H 4.78 -1.56 -3.15
H 1.56 2.93 1.21
H 1.27 1.43 -1.81
C -2.50 0.03 -0.54
C -1.04 0.77 1.44
S -3.57 -0.02 2.05
H 3.31 -0.74 0.51
H 1.15 1.32 3.05
C -0.17 -1.08 -2.46
H -0.08 3.54 1.37
C -0.89 -1.83 -1.43
C -2.43 0.74 0.82
H -1.75 2.23 2.87
H -1.99 0.64 -1.28
H 2.38 2.06 -0.59
H -1.19 0.76 3.64
C -1.88 -1.33 -0.60
H 0.49 2.84 3.66
H -3.55 -0.02 -0.85
C 2.88 0.15 -1.35
H -4.68 0.09 1.31
H -2.89 -2.21 0.99
C 0.39 2.09 2.88
N 1.07 0.63 0.17
C -0.99 1.45 2.82
C -0.65 -3.19 -1.05